Electron affinities of radicals (calculated, isolated molecules, 298.15 K, from a machine-learned potential, ±0.02 eV)

radical,anion,electron affinity (eV)
CCCCCCCC[NH],CCCCCCCC[NH-],0.838
[C]#CCC=NCC1CC1,[C-]#CCC=NCC1CC1,3.108